Reaction enthalpies from bond strengths (computed, gas phase, 298.15 K, bond dissociation enthalpies in kJ/mol, ±2 kJ/mol)

CS(=O)C(=O)CCC(=O)CCl + ClCl -> CS(=O)C(=O)CCl + O=C(CCl)CCl; broken C-C in CS(=O)C(=O)CCC(=O)CCl 333, Cl-Cl in ClCl 242; formed C-Cl in CS(=O)C(=O)CCl 307, C-Cl in O=C(CCl)CCl 313; ΔH 575 - 620 = -45 kJ/mol